# Calculated deprotonation enthalpies of C=Cc1ccc2c(OC)c[nH]c2c1 (isolated molecules, 298.15 K, ±0.6 kcal/mol)

ion formed	atom	deprotonation enthalpy (kcal/mol)
C=Cc1ccc2c(OC)c[n-]c2c1	N	346.2